## Conformers (computed, gas phase, atoms numbered as in the SMILES, hydrogens last, ±0.4 kJ/mol)

### NCN1CC[C@@H]([N+](=O)[O-])CC1=O

| conformer | shape | energy above the lowest (kJ/mol) |
| --- | --- | --- |
| 1 | H13-N1-C2-N3 -59°; N1-C2-N3-C4 91°; C5-C6-N7-O8 -122° | 0.00 |
| 2 | H13-N1-C2-N3 -163°; N1-C2-N3-C4 80°; C5-C6-N7-O8 -120° | 0.14 |
| 3 | H13-N1-C2-N3 58°; N1-C2-N3-C4 -110°; C5-C6-N7-O8 61° | 0.70 |
| 4 | H13-N1-C2-N3 165°; N1-C2-N3-C4 -80°; C5-C6-N7-O8 67° | 1.77 |

### NCN1CC[C@@H](c2ccccc2)CC1=O

| conformer | shape | energy above the lowest (kJ/mol) |
| --- | --- | --- |
| 1 | H16-N1-C2-N3 62°; N1-C2-N3-C4 90°; C5-C6-C7-C8 57° | 0.00 |
| 2 | H16-N1-C2-N3 -62°; N1-C2-N3-C4 -111°; C5-C6-C7-C8 61° | 0.92 |
| 3 | H16-N1-C2-N3 77°; N1-C2-N3-C4 81°; C5-C6-C7-C8 57° | 1.68 |
| 4 | H16-N1-C2-N3 167°; N1-C2-N3-C4 -83°; C5-C6-C7-C8 61° | 3.25 |
| 5 | H16-N1-C2-N3 -75°; N1-C2-N3-C4 -85°; C5-C6-C7-C8 -145° | 4.17 |

### NN1CC[C@@H](C(F)(F)F)CC1=O

| conformer | shape | energy above the lowest (kJ/mol) |
| --- | --- | --- |
| 1 | H13-N1-N2-C3 134°; C4-C5-C6-F7 59° | 0.00 |
| 2 | H13-N1-N2-C3 -121°; C4-C5-C6-F7 -50° | 5.19 |
| 3 | H13-N1-N2-C3 121°; C4-C5-C6-F7 64° | 12.68 |
| 4 | H13-N1-N2-C3 128°; C4-C5-C6-F7 65° | 16.18 |

### NN1CC[C@@H](C=O)CC1=O

| conformer | shape | energy above the lowest (kJ/mol) |
| --- | --- | --- |
| 1 | H11-N1-N2-C3 -110°; C4-C5-C6-O7 -1° | 0.00 |
| 2 | H11-N1-N2-C3 114°; C4-C5-C6-O7 -13° | 1.80 |
| 3 | H11-N1-N2-C3 -115°; C4-C5-C6-O7 -116° | 2.94 |
| 4 | H11-N1-N2-C3 -114°; C4-C5-C6-O7 -7° | 11.99 |

### NN1CC[C@@H](S)CC1=O

| conformer | shape | energy above the lowest (kJ/mol) |
| --- | --- | --- |
| 1 | H10-N1-N2-C3 -113°; C4-C5-S6-H17 63° | 0.00 |
| 2 | H10-N1-N2-C3 -111°; C4-C5-S6-H17 177° | 0.52 |
| 3 | H10-N1-N2-C3 -139°; C4-C5-S6-H17 76° | 1.11 |
| 4 | H10-N1-N2-C3 -125°; C4-C5-S6-H17 178° | 2.02 |
| 5 | H10-N1-N2-C3 -128°; C4-C5-S6-H17 -173° | 14.29 |

### NN1CC[C@@H]([N+](=O)[O-])CC1=O

| conformer | shape | energy above the lowest (kJ/mol) |
| --- | --- | --- |
| 1 | H12-N1-N2-C3 133°; C4-C5-N6-O7 -77° | 0.00 |
| 2 | H12-N1-N2-C3 136°; C4-C5-N6-O7 -120° | 2.31 |
| 3 | H12-N1-N2-C3 133°; C4-C5-N6-O7 52° | 13.75 |
| 4 | H12-N1-N2-C3 129°; C4-C5-N6-O7 47° | 18.65 |